# Computed dissociation curves (gas phase, molecules kept rigid in the shapes that they have in contact, zero with the same shapes far apart, ±0.1 kcal/mol)

## F and CC(=O)O, H···O

| distance (Å) | interaction energy (kcal/mol) |
| --- | --- |
| 1.28 | -1.2 |
| 1.48 | -8.8 |
| 1.68 | -10.3 |
| 1.88 | -9.6 |
| 2.08 | -8.1 |
| 2.38 | -6.0 |
| 2.68 | -4.3 |
| 3.18 | -2.5 |
| 3.68 | -1.5 |
| 4.68 | -0.6 |
| 5.68 | -0.3 |
| 7.68 | -0.1 |

## N/C=C/C=C/Cl and CN, H···N

| distance (Å) | interaction energy (kcal/mol) |
| --- | --- |
| 1.69 | -3.2 |
| 1.89 | -6.2 |
| 2.09 | -6.9 |
| 2.29 | -6.5 |
| 2.49 | -5.8 |
| 2.79 | -4.5 |
| 3.09 | -3.4 |
| 3.59 | -2.1 |
| 4.09 | -1.4 |
| 5.09 | -0.7 |
| 6.09 | -0.4 |
| 8.09 | -0.2 |

## CN(CN)N=O and O=c1cccc[nH]1, N···H

| distance (Å) | interaction energy (kcal/mol) |
| --- | --- |
| 1.60 | -4.4 |
| 1.80 | -9.5 |
| 2.00 | -10.6 |
| 2.20 | -10.0 |
| 2.40 | -8.8 |
| 2.70 | -6.9 |
| 3.00 | -5.2 |
| 3.50 | -3.4 |
| 4.00 | -2.3 |
| 5.00 | -1.2 |
| 6.00 | -0.7 |
| 8.00 | -0.3 |

## c1ccncc1 and C1CCCC1, C···C

| distance (Å) | interaction energy (kcal/mol) |
| --- | --- |
| 3.28 | -1.3 |
| 3.48 | -2.9 |
| 3.68 | -3.3 |
| 3.88 | -3.1 |
| 4.08 | -2.6 |
| 4.38 | -2.0 |
| 4.68 | -1.5 |
| 5.18 | -0.9 |
| 5.68 | -0.5 |
| 6.68 | -0.2 |
| 7.68 | -0.1 |
| 9.68 | 0.0 |